# Calculated isomers of C9H16O3S (isolated molecules, 298.15 K, ±0.2 kcal/mol)

isomer: relative enthalpy (kcal/mol)
- C=C[C@@H]1CCC[C@@H](OS(C)(=O)=O)C1: 0.0
- C=C[C@@H]1CCC[C@H](OS(C)(=O)=O)C1: 0.1